Conformers, computed (isolated molecules, atoms numbered as in the SMILES, hydrogens last, ±0.4 kJ/mol)

**C=C[C@@H](Oc1ccccc1)S/C=C\C(=O)O**

| conformer | shape | energy above the lowest (kJ/mol) |
| --- | --- | --- |
| 1 | C1-C2-C3-O4 -3°; C2-C3-O4-C5 -87°; C3-O4-C5-C6 15°; C2-C3-S11-C12 -61°; C3-S11-C12-C13 -178° | 0.00 |
| 2 | C1-C2-C3-O4 125°; C2-C3-O4-C5 -164°; C3-O4-C5-C6 1°; C2-C3-S11-C12 -72°; C3-S11-C12-C13 176° | 1.90 |
| 3 | C1-C2-C3-O4 7°; C2-C3-O4-C5 73°; C3-O4-C5-C6 -11°; C2-C3-S11-C12 173°; C3-S11-C12-C13 -179° | 8.38 |
| 4 | C1-C2-C3-O4 131°; C2-C3-O4-C5 -80°; C3-O4-C5-C6 -176°; C2-C3-S11-C12 -68°; C3-S11-C12-C13 177° | 8.56 |
| 5 | C1-C2-C3-O4 117°; C2-C3-O4-C5 50°; C3-O4-C5-C6 92°; C2-C3-S11-C12 180°; C3-S11-C12-C13 -179° | 9.31 |

**COCc1cccc(/C=C/C(C)(C)C)c1**

| conformer | shape | energy above the lowest (kJ/mol) |
| --- | --- | --- |
| 1 | C1-O2-C3-C4 -68°; O2-C3-C4-C5 134°; C7-C8-C9-C10 165°; C9-C10-C11-C12 121° | 0.00 |
| 2 | C1-O2-C3-C4 67°; O2-C3-C4-C5 54°; C7-C8-C9-C10 -169°; C9-C10-C11-C12 0° | 0.01 |
| 3 | C1-O2-C3-C4 -67°; O2-C3-C4-C5 128°; C7-C8-C9-C10 -19°; C9-C10-C11-C12 -123° | 0.25 |
| 4 | C1-O2-C3-C4 -68°; O2-C3-C4-C5 -49°; C7-C8-C9-C10 -19°; C9-C10-C11-C12 121° | 0.38 |